Electron affinities of radicals, computed (gas phase, 298.15 K, ±3 kJ/mol)

radical	anion	electron affinity (kJ/mol)
[CH2]C(=O)Nc1cccc(NCOC(C)=O)c1	[CH2-]C(=O)Nc1cccc(NCOC(C)=O)c1	191.6
CC(=O)[N]c1cccc(NCOC(C)=O)c1	CC(=O)[N-]c1cccc(NCOC(C)=O)c1	260.5
CC(=O)Nc1cccc([N]COC(C)=O)c1	CC(=O)Nc1cccc([N-]COC(C)=O)c1	226.0
[CH2]C(=O)OCNc1cccc(NC(C)=O)c1	[CH2-]C(=O)OCNc1cccc(NC(C)=O)c1	207.8
[C]#CC1CC(C=Cc2ccc3ccc(C#N)cc3n2)CS1	[C-]#CC1CC(C=Cc2ccc3ccc(C#N)cc3n2)CS1	352.5